Electron affinities of radicals (computed, isolated molecules, 298.15 K, ±2 kJ/mol)

| radical | anion | electron affinity (kJ/mol) |
| --- | --- | --- |
| [CH2]S(=O)(=O)C1CCC=C1CF | [CH2-]S(=O)(=O)C1CCC=C1CF | 241.2 |
| CS(=O)(=O)[C]1CCC=C1CF | CS(=O)(=O)[C-]1CCC=C1CF | 176.8 |